## Proton affinities, calculated (gas phase, 298.15 K, machine-learned potential, ±0.5 kcal/mol)

### CC(=O)CCC(=O)NO

ion formed	atom	proton affinity (kcal/mol)
CC(=O)CCC(=[OH+])NO	O	215.2

### CC(=O)NCC(=O)NO

ion formed	atom	proton affinity (kcal/mol)
CC(=[OH+])NCC(=O)NO	O	215.1

### CC(=O)NO

ion formed	atom	proton affinity (kcal/mol)
CC(=[OH+])NO	O	204.8

### CC(C)CC(=O)NO

ion formed	atom	proton affinity (kcal/mol)
CC(C)CC(=[OH+])NO	O	208.4